**Conformers (computed, gas phase, atoms numbered as in the SMILES, hydrogens last, machine-learned potential, ±0.4 kJ/mol)**

CC#C[C@@H]1CC[C@@H]1C(F)(F)F

conformer  shape             energy above the lowest (kJ/mol)
1          C6-C7-C8-F9 -51°  0.0
2          C6-C7-C8-F9 76°   2.4

CC#C[C@@H]1CC[C@H]1C(F)(F)F

conformer  shape             energy above the lowest (kJ/mol)
1          C6-C7-C8-F9 -67°  0.0
2          C6-C7-C8-F9 50°   5.0